## Calculated bond lengths and angles (isolated molecules, atoms numbered as in the SMILES, hydrogens last)

### COC[C@H]1C(=O)N[C@H]1Oc1ccccc1

bond	length (Å)
C1-O2	1.410
O2-C3	1.410
C3-C4	1.504
C4-C5	1.538
C5=O6	1.199
C5-N7	1.372
N7-C8	1.440
C8-O9	1.407
O9-C10	1.372
C10:C11	1.391
C11:C12	1.394
C12:C13	1.388
C13:C14	1.393
C14:C15	1.386
C8-C4	1.561
C15:C10	1.393

angle	value (degrees)
C1-O2-C3	111.6
O2-C3-C4	108.0
C3-C4-C5	115.9
C3-C4-C8	118.0
C5-C4-C8	84.9
C4-C5-O6	135.8
C4-C5-N7	91.2
O6-C5-N7	133.0
C5-N7-C8	96.1
N7-C8-O9	109.8
N7-C8-C4	87.8
O9-C8-C4	116.6
C8-O9-C10	117.7
O9-C10-C11	124.0

### COC[C@H]1C(=O)N[C@@H]1c1ccc(OC)cc1

bond	length (Å)
C1-O2	1.409
O2-C3	1.409
C3-C4	1.505
C4-C5	1.538
C5=O6	1.202
C5-N7	1.369
N7-C8	1.469
C8-C9	1.498
C9:C10	1.399
C10:C11	1.382
C11:C12	1.398
C12-O13	1.359
O13-C14	1.414
C12:C15	1.390
C15:C16	1.396
C8-C4	1.561
C16:C9	1.387

angle	value (degrees)
C1-O2-C3	111.7
O2-C3-C4	108.5
C3-C4-C5	115.3
C3-C4-C8	117.8
C5-C4-C8	85.6
C4-C5-O6	135.5
C4-C5-N7	91.3
O6-C5-N7	133.2
C5-N7-C8	95.7
N7-C8-C9	116.1
N7-C8-C4	86.8
C9-C8-C4	117.6
C8-C9-C10	121.4
C8-C9-C16	120.2